# Bond dissociation enthalpies of CC(N)=O (acetamide) (computed, gas phase, 298.15 K, ±0.4 kcal/mol)

| bond | radicals formed | bond dissociation enthalpy (kcal/mol) |
| --- | --- | --- |
| C-C | [CH3] (methyl radical) + N[C]=O | 87.7 |
| C-N | C[C]=O (acetyl radical) + [NH2] (amino radical) | 98.0 |
| C-H | [CH2]C(N)=O + [H] (hydrogen atom) | 98.5 |
| N-H | CC([NH])=O + [H] (hydrogen atom) | 111.6 |